**Isomers of C9H10BN (computed, isolated molecules, 298.15 K, machine-learned potential, ±0.02 eV)**

isomer,ΔH relative to the lowest isomer listed (eV)
N#CCBCc1ccccc1,0.164
Cc1ccc(BCC#N)cc1,0.000